Reaction enthalpies from bond strengths (calculated, isolated molecules, 298.15 K, bond dissociation enthalpies in kcal/mol, from a machine-learned potential, ±0.6 kcal/mol)

CSCC=NCc1ccccc1 + water, O → methanol, CO + SCC=NCc1ccccc1: ΔH 14.7 kcal/mol
  broken: C-S in CSCC=NCc1ccccc1 75.7, O-H in water, O 118.6
  formed: C-O in methanol, CO 91.8, S-H in SCC=NCc1ccccc1 87.8